Reaction enthalpies from bond strengths, computed (gas phase, 298.15 K, bond dissociation enthalpies in kcal/mol, ±0.6 kcal/mol)

C=C(COC=CC(C)=O)CC(C)=O + F -> CC(=O)F + C=C(C)COC=CC(C)=O
Broken: C-C in C=C(COC=CC(C)=O)CC(C)=O 71.3, F-H in F 136.3
Formed: C-F in CC(=O)F 121.7, C-H in C=C(C)COC=CC(C)=O 89.5
ΔH = 207.6 - 211.2 = -3.6 kcal/mol